## Computed enthalpies of homolysis (gas phase, 298.15 K, ±0.4 kcal/mol)

### O=C(CF)SCCl

{"bond": "C-F", "radicals_formed": "[CH2]C(=O)SCCl + [F]", "enthalpy_of_homolysis_kcal_per_mol": 104.0}
{"bond": "C-H", "radicals_formed": "O=C(CF)S[CH]Cl + [H]", "enthalpy_of_homolysis_kcal_per_mol": 94.4}
{"bond": "C-H", "radicals_formed": "O=C([CH]F)SCCl + [H]", "enthalpy_of_homolysis_kcal_per_mol": 92.7}
{"bond": "C-C", "radicals_formed": "O=[C]SCCl + [CH2]F", "enthalpy_of_homolysis_kcal_per_mol": 81.3}
{"bond": "C-S", "radicals_formed": "O=[C]CF + [S]CCl", "enthalpy_of_homolysis_kcal_per_mol": 75.5}
{"bond": "C-Cl", "radicals_formed": "[CH2]SC(=O)CF + [Cl]", "enthalpy_of_homolysis_kcal_per_mol": 75.4}
{"bond": "C-S", "radicals_formed": "O=C([S])CF + [CH2]Cl", "enthalpy_of_homolysis_kcal_per_mol": 73.1}

### C#CCCC(N)=S

{"bond": "C-H", "radicals_formed": "[C]#CCCC(N)=S + [H]", "enthalpy_of_homolysis_kcal_per_mol": 133.3}
{"bond": "C-C", "radicals_formed": "[C]#C + [CH2]CC(N)=S", "enthalpy_of_homolysis_kcal_per_mol": 125.6}
{"bond": "C-N", "radicals_formed": "C#CCC[C]=S + [NH2]", "enthalpy_of_homolysis_kcal_per_mol": 99.3}
{"bond": "N-H", "radicals_formed": "C#CCCC([NH])=S + [H]", "enthalpy_of_homolysis_kcal_per_mol": 96.1}
{"bond": "C-H", "radicals_formed": "C#CC[CH]C(N)=S + [H]", "enthalpy_of_homolysis_kcal_per_mol": 90.1}
{"bond": "C-H", "radicals_formed": "C#C[CH]CC(N)=S + [H]", "enthalpy_of_homolysis_kcal_per_mol": 89.2}
{"bond": "C-C", "radicals_formed": "C#CC[CH2] + N[C]=S", "enthalpy_of_homolysis_kcal_per_mol": 86.1}
{"bond": "C-C", "radicals_formed": "C#C[CH2] + [CH2]C(N)=S", "enthalpy_of_homolysis_kcal_per_mol": 69.5}

### C=CCC(N)=S

{"bond": "C-H", "radicals_formed": "[CH]=CCC(N)=S + [H]", "enthalpy_of_homolysis_kcal_per_mol": 111.3}
{"bond": "C-H", "radicals_formed": "C=[C]CC(N)=S + [H]", "enthalpy_of_homolysis_kcal_per_mol": 108.3}
{"bond": "C-N", "radicals_formed": "C=CC[C]=S + [NH2]", "enthalpy_of_homolysis_kcal_per_mol": 98.9}
{"bond": "N-H", "radicals_formed": "C=CCC([NH])=S + [H]", "enthalpy_of_homolysis_kcal_per_mol": 95.9}
{"bond": "C-C", "radicals_formed": "[CH]=C + [CH2]C(N)=S", "enthalpy_of_homolysis_kcal_per_mol": 91.4}
{"bond": "C-H", "radicals_formed": "C=C[CH]C(N)=S + [H]", "enthalpy_of_homolysis_kcal_per_mol": 80.6}
{"bond": "C-C", "radicals_formed": "[CH2]C=C + N[C]=S", "enthalpy_of_homolysis_kcal_per_mol": 70.8}